Calculated geometry of C/C=N/C(=O)Cc1ccc(F)cc1, C10H10FNO (gas phase, Å, at the energy minimum):

Rotational constants (GHz): 1.274, 0.478, 0.407

23
C/C=N/C(=O)Cc1ccc(F)cc1
C -0.1760 1.4374 0.9389
C -0.8385 0.2155 1.0358
F 2.5689 0.9232 3.2216
N -0.8814 -0.2137 -1.9355
C -1.6719 -0.9147 -0.9994
H 1.2371 -1.2843 3.2884
C 0.9766 1.6871 1.6756
H 1.4969 2.6311 1.6143
C 0.2384 -0.7324 -2.2427
H 0.5681 -1.6601 -1.7673
H 1.3163 -0.8153 -4.0652
C 1.4564 0.6912 2.5055
H -2.7985 -0.6388 0.7693
C -2.0595 -0.0789 0.2013
H 2.1148 0.0932 -2.7950
C 0.8296 -0.5358 2.6256
C 1.1447 -0.1155 -3.2467
O -2.0232 -2.0593 -1.1600
H 0.7151 0.8033 -3.6342
H -2.5039 0.8504 -0.1523
C -0.3220 -0.7655 1.8825
H -0.8259 -1.7199 1.9609
H -0.5620 2.2019 0.2786